Computed geometry and vibrations (isolated molecules, Å, at the energy minimum):

Fc1ccc(-c2ccc(C3CC3)[nH]2)cc1, C13H12FN

Vibrational wavenumbers, cm⁻¹: 32, 42, 74, 86, 128, 187, 219, 266, 346, 377, 398, 421, 438, 489, 504, 532, 588, 632, 642, 663, 693, 728, 787, 801, 826, 831, 835, 848, 859, 898, 930, 953, 955, 974, 1002, 1032, 1053, 1056, 1079, 1083, 1108, 1113, 1133, 1177, 1205, 1210, 1246, 1259, 1265, 1303, 1322, 1325, 1391, 1412, 1450, 1471, 1472, 1511, 1527, 1577, 1629, 1643, 1664, 3145, 3147, 3156, 3180, 3194, 3215, 3216, 3236, 3243, 3250, 3258, 3666
Zero-point energy: 571.8 kJ/mol
Entropy at 298.15 K (vibrations below 60 cm^-1 counted as 60): 467.1 J/(mol K)
Rotational constants (GHz): 2.107, 0.243, 0.226

27
Fc1ccc(-c2ccc(C3CC3)[nH]2)cc1
C 0.176 -0.263 1.792
H 2.741 2.342 -0.544
C -2.374 0.309 -0.935
C 1.502 0.237 1.704
H 2.233 0.274 2.493
H 4.301 0.182 1.003
C -1.766 -0.410 0.098
F -5.574 -1.344 -1.163
H 0.400 0.652 -1.241
C -3.769 -1.768 0.280
C -3.657 -0.004 -1.371
H -2.017 -2.032 1.479
C 3.742 0.463 -1.122
N 0.511 0.513 -0.253
C 2.859 1.311 -0.235
C 4.235 0.921 0.219
H -4.328 -2.573 0.734
H -4.135 0.551 -2.165
C 1.690 0.704 0.423
H -1.858 1.145 -1.388
C -0.420 -0.087 0.561
H 4.162 0.923 -2.003
H 3.475 -0.578 -1.223
C -4.331 -1.038 -0.751
C -2.482 -1.454 0.694
H -0.304 -0.670 2.666
H 4.988 1.692 0.248

Fc1ccc(-c2ccc[nH]2)cc1, C10H8FN

Vibrational wavenumbers, cm⁻¹: 57, 78, 123, 213, 313, 359, 392, 421, 454, 495, 528, 610, 624, 642, 677, 723, 729, 806, 827, 832, 853, 879, 895, 935, 954, 976, 1032, 1050, 1066, 1114, 1127, 1149, 1178, 1267, 1272, 1313, 1323, 1328, 1424, 1449, 1477, 1498, 1549, 1616, 1640, 1665, 3180, 3196, 3216, 3217, 3248, 3260, 3278, 3681
Zero-point energy: 408.0 kJ/mol
Entropy at 298.15 K (vibrations below 60 cm^-1 counted as 60): 400.4 J/(mol K)
Rotational constants (GHz): 3.517, 0.471, 0.421

20
Fc1ccc(-c2ccc[nH]2)cc1
H -0.499 -2.379 -0.484
C -0.156 0.249 0.257
C 1.488 -0.209 -1.680
H 0.912 -3.412 -2.273
H -0.522 -1.393 1.600
H -1.042 3.475 0.928
N 0.235 -1.881 -0.951
H 1.951 0.758 -1.766
C -1.287 0.431 2.398
C 0.512 -0.549 -0.767
H -1.670 -0.011 3.305
C -0.653 -0.334 1.426
C 1.797 -1.370 -2.437
H 0.058 2.091 -0.821
F -2.014 2.541 3.129
C 1.000 -2.385 -1.969
C -0.921 2.409 1.053
C -0.303 1.629 0.087
C -1.407 1.792 2.193
H 2.523 -1.453 -3.226

Fc1ccc(-c2ccco2)[nH]1, C8H6FNO

Vibrational wavenumbers, cm⁻¹: 39, 106, 118, 260, 334, 350, 396, 451, 507, 600, 619, 646, 672, 688, 732, 768, 803, 834, 876, 886, 899, 970, 1020, 1028, 1046, 1091, 1105, 1186, 1245, 1258, 1268, 1322, 1403, 1432, 1504, 1528, 1571, 1628, 1680, 3257, 3261, 3271, 3283, 3297, 3677
Zero-point energy: 328.5 kJ/mol
Entropy at 298.15 K (vibrations below 60 cm^-1 counted as 60): 386.3 J/(mol K)
Rotational constants (GHz): 3.513, 0.636, 0.538

17
Fc1ccc(-c2ccco2)[nH]1
C -0.592 2.442 1.188
H 1.302 3.144 2.005
H -2.001 -2.630 -1.900
O -1.206 -1.034 -0.845
C 0.037 -0.716 -0.378
N -0.970 1.335 0.503
C 0.741 2.400 1.472
F -1.506 3.359 1.475
H 2.218 0.803 0.947
C -1.097 -2.240 -1.474
C 0.179 -2.688 -1.416
H 0.548 -3.609 -1.828
C 0.923 -1.696 -0.701
C 1.208 1.173 0.915
H -1.895 1.129 0.173
C 0.141 0.537 0.325
H 1.971 -1.708 -0.460